## Isomers (computed, isolated molecules, 298.15 K)

### C4H7NO2S (±0.18 kcal/mol)

| isomer | enthalpy above the lowest of these (kcal/mol) |
| --- | --- |
| N[C@@H](O)/C=C\C(=O)S | 0.0 |
| N[C@@H](O)/C=C/C(=O)S | 0.3 |

### C7H14N2O2 (±0.5 kcal/mol)

| isomer | enthalpy above the lowest of these (kcal/mol) |
| --- | --- |
| CC(C)CC(=O)NCC(N)=O | 0.0 |
| NCC1CCN(C(=O)O)CC1 | 9.2 |
| NCN[C@@H](C(=O)O)C1CCC1 | 39.8 |
| CN(C)/C=C/C(=O)OCCN | 42.0 |
| C=C[C@@H](N)C(=O)OCN(C)C | 50.0 |
| CN(C)[C@@H]1CCN(O)C(=O)C1 | 63.6 |
| CC[C@@H]1CCC[C@H]([N+](=O)[O-])N1 | 84.6 |
| CC(C)/C=C/N(C)C[N+](=O)[O-] | 105.6 |

### C16H21N5O (±0.3 kcal/mol)

| isomer | enthalpy above the lowest of these (kcal/mol) |
| --- | --- |
| CC(C)(/C=C/c1cnnc(CN)n1)COCc1cccnc1 | 0.0 |
| CC(C)(/C=C\c1cnnc(CN)n1)COCc1cccnc1 | 6.1 |

### C18H23ClN2S (±0.3 kcal/mol)

| isomer | enthalpy above the lowest of these (kcal/mol) |
| --- | --- |
| Clc1ncncc1/C=C/[C@@H]1CC[C@@H]2CC[C@@H]3SCCC[C@@]23C1 | 0.0 |
| Clc1ncncc1/C=C/[C@@H]1CC[C@H]2CC[C@H]3SCCC[C@@]23C1 | 0.9 |
| Clc1ncncc1/C=C/[C@@H]1CC[C@H]2CC[C@H]3SCCC[C@]23C1 | 5.5 |
| Clc1ncncc1/C=C/[C@@H]1CC[C@@H]2CC[C@H]3SCCC[C@]23C1 | 21.5 |